Tautomeric equilibria (calculated, gas phase, 298.15 K, ±0.4 kcal/mol)

tautomer A: tautomer B | ΔH (A to B) (kcal/mol) | ΔG (A to B) (kcal/mol)
CN1CCC(C(N)=O)C1: CN1CCC(C(=N)O)C1 | 11.2 | 11.9
CN1CCC(C(N)=O)C1: CN1CCC(=C(N)O)C1 | 25.1 | 24.4